Electron affinities of radicals (calculated, isolated molecules, 298.15 K, machine-learned potential, ±0.5 kcal/mol)

| radical | anion | electron affinity (kcal/mol) |
| --- | --- | --- |
| C#CCOC(=O)[C](N)O | C#CCOC(=O)[C-](N)O | 23.1 |
| C#CCOC(=O)[C](N)N(C)C | C#CCOC(=O)[C-](N)N(C)C | 24.0 |
| C#CCOC(=O)[C](N)C1CC1 | C#CCOC(=O)[C-](N)C1CC1 | 26.1 |
| C#CCOC(=O)[C](N)C(C)C | C#CCOC(=O)[C-](N)C(C)C | 27.0 |
| C#CCOC(=O)[C](N)CN | C#CCOC(=O)[C-](N)CN | 27.8 |
| C=C[C](N)C(=O)OC | C=C[C-](N)C(=O)OC | 28.9 |
| C#CCOC(=O)[C](N)Cc1ccccc1 | C#CCOC(=O)[C-](N)Cc1ccccc1 | 30.2 |
| C#CCOC(=O)[C](N)F | C#CCOC(=O)[C-](N)F | 30.8 |
| C=CC([NH])C(=O)OC | C=CC([NH-])C(=O)OC | 30.9 |
| C#CCOC(=O)C(N)C[NH] | C#CCOC(=O)C(N)C[NH-] | 31.7 |
| C#CCOC(=O)C([NH])C(C)C | C#CCOC(=O)C([NH-])C(C)C | 32.3 |
| C#CCOC(=O)[C](N)S | C#CCOC(=O)[C-](N)S | 32.7 |
| C#CCOC(=O)C([NH])C1CC1 | C#CCOC(=O)C([NH-])C1CC1 | 33.1 |
| C#CCOC(=O)[C](N)CO | C#CCOC(=O)[C-](N)CO | 33.6 |
| C#CCOC(=O)C([NH])Cc1ccccc1 | C#CCOC(=O)C([NH-])Cc1ccccc1 | 35.4 |
| C#CCOC(=O)C([NH])CN | C#CCOC(=O)C([NH-])CN | 36.4 |
| C#CCOC(=O)C([NH])N(C)C | C#CCOC(=O)C([NH-])N(C)C | 37.2 |
| C#CCOC(=O)C([NH])CO | C#CCOC(=O)C([NH-])CO | 41.9 |
| C#CCOC(=O)C([NH])C=O | C#CCOC(=O)C([NH-])C=O | 42.8 |
| C#CCOC(=O)C([NH])O | C#CCOC(=O)C([NH-])O | 43.8 |
| C#CCOC(=O)[C](N)C(F)(F)F | C#CCOC(=O)[C-](N)C(F)(F)F | 46.3 |
| C#CCOC(=O)C([NH])C(F)(F)F | C#CCOC(=O)C([NH-])C(F)(F)F | 46.8 |
| C#CCOC(=O)[C](N)C=O | C#CCOC(=O)[C-](N)C=O | 47.1 |
| C#CCOC(=O)C(N)C[O] | C#CCOC(=O)C(N)C[O-] | 58.1 |
| C#CCOC(=O)C(N)[S] | C#CCOC(=O)C(N)[S-] | 61.8 |
| C#CCOC(=O)C(N)[O] | C#CCOC(=O)C(N)[O-] | 62.5 |
| [C]#CCOC(=O)C(N)C1CC1 | [C-]#CCOC(=O)C(N)C1CC1 | 77.8 |
| [C]#CCOC(=O)C(N)C(C)C | [C-]#CCOC(=O)C(N)C(C)C | 78.1 |
| [C]#CCOC(=O)C(N)F | [C-]#CCOC(=O)C(N)F | 79.8 |
| [C]#CCOC(=O)C(N)CN | [C-]#CCOC(=O)C(N)CN | 80.4 |
| [C]#CCOC(=O)C(N)CO | [C-]#CCOC(=O)C(N)CO | 80.4 |
| [C]#CCOC(=O)C(N)O | [C-]#CCOC(=O)C(N)O | 80.6 |
| [C]#CCOC(=O)C(N)N(C)C | [C-]#CCOC(=O)C(N)N(C)C | 80.6 |
| [C]#CCOC(=O)C(N)C(F)(F)F | [C-]#CCOC(=O)C(N)C(F)(F)F | 81.0 |
| [C]#CCOC(=O)C(N)S | [C-]#CCOC(=O)C(N)S | 82.0 |
| [C]#CCOC(=O)C(N)Cc1ccccc1 | [C-]#CCOC(=O)C(N)Cc1ccccc1 | 82.2 |
| [C]#CCOC(=O)C(N)C=O | [C-]#CCOC(=O)C(N)C=O | 83.3 |